Calculated enthalpies of isomers (gas phase, 298.15 K):

**C16H22N2 (±0.03 eV)**

isomer,relative enthalpy (eV)
CC(C)C[C@@H](C)c1cc(NN)c2ccccc2c1,0.000
C(=C\C1NCCCN1)/c1ccc2c(c1)CCCC2,0.044

**C8H10F2O3 (±0.02 eV)**

isomer,relative enthalpy (eV)
O=C(O)C[C@@H]1CC[C@@H](C(F)F)C1=O,0.000
C=CCCC(=O)OC(=O)CC(F)F,1.010
CC(=O)CC(=O)CCC(=O)C(F)F,1.106
FC(F)COCOCc1ccco1,2.383

**C14H20O (±0.011 eV)**

isomer,relative enthalpy (eV)
OC[C@H]1CC[C@H](Cc2ccccc2)CC1,0.000
OC[C@H]1CC[C@@H](Cc2ccccc2)CC1,0.067

**C16H17ClO (±0.03 eV)**

isomer,relative enthalpy (eV)
COc1ccc([C@@H](Cl)Cc2ccc(C)cc2)cc1,0.000
COc1ccc([C@@H](Cl)CCc2ccccc2)cc1,0.088